Conformers (computed, gas phase, atoms numbered as in the SMILES, hydrogens last, from a machine-learned potential, ±0.4 kJ/mol):

C=C[C@]1(C(N)=O)[C@H](/N=C\c2ccn[nH]2)SCN[C@@]1(C)C(C)C

conformer,shape,energy above the lowest (kJ/mol)
1,C1-C2-C3-C4 179°; C2-C3-C4-N5 -167°; C3-C4-N5-H26 173°; C3-C7-N8-C9 141°; N8-C9-C10-C11 -144°; C2 on C3 equatorial; C4 on C3 axial; N8 on C7 axial; C19 on C18 axial; C20 on C18 equatorial,0.0
2,C1-C2-C3-C4 75°; C2-C3-C4-N5 -2°; C3-C4-N5-H26 -7°; C3-C7-N8-C9 143°; N8-C9-C10-C11 23°; C2 on C3 equatorial; C4 on C3 axial; N8 on C7 axial; C19 on C18 axial; C20 on C18 equatorial; hydrogen bond N17-H···O6 2.15 Å,10.4
3,C1-C2-C3-C4 32°; C2-C3-C4-N5 48°; C3-C4-N5-H26 -26°; C3-C7-N8-C9 151°; N8-C9-C10-C11 -156°,13.5
4,C1-C2-C3-C4 29°; C2-C3-C4-N5 44°; C3-C4-N5-H26 -18°; C3-C7-N8-C9 147°; N8-C9-C10-C11 -152°,18.9
5,C1-C2-C3-C4 15°; C2-C3-C4-N5 70°; C3-C4-N5-H26 -19°; C3-C7-N8-C9 149°; N8-C9-C10-C11 -155°; hydrogen bond N17-H···N8 2.22 Å,23.0

C=C[C@]1(C(N)=O)C[C@@H]2C[C@H](C(C)=O)O[C@]2(CN)C1

conformer,shape,energy above the lowest (kJ/mol)
1,C1-C2-C3-C4 112°; C2-C3-C4-N5 -39°; C3-C4-N5-H22 10°; C9-C10-C11-C12 -138°; O14-C15-C16-N17 -55°,0.0
2,C1-C2-C3-C4 -16°; C2-C3-C4-N5 -66°; C3-C4-N5-H22 19°; C9-C10-C11-C12 -141°; O14-C15-C16-N17 61°,2.3
3,C1-C2-C3-C4 -13°; C2-C3-C4-N5 -68°; C3-C4-N5-H22 173°; C9-C10-C11-C12 -141°; O14-C15-C16-N17 169°; hydrogen bond N17-H···O6 2.20 Å,5.9
4,C1-C2-C3-C4 -113°; C2-C3-C4-N5 45°; C3-C4-N5-H22 -1°; C9-C10-C11-C12 -89°; O14-C15-C16-N17 -170°,6.1
5,C1-C2-C3-C4 -118°; C2-C3-C4-N5 46°; C3-C4-N5-H22 170°; C9-C10-C11-C12 72°; O14-C15-C16-N17 -168°; hydrogen bond N17-H···O6 2.26 Å,7.9

C=C[C@]1(C(N)=O)C[C@@H]2C[C@H](C(C)=O)O[C@@]2(CN)C1

conformer,shape,energy above the lowest (kJ/mol)
1,C1-C2-C3-C4 -121°; C2-C3-C4-N5 42°; C3-C4-N5-H22 -8°; C9-C10-C11-C12 -148°; O14-C15-C16-N17 68°,0.0
2,C1-C2-C3-C4 -108°; C2-C3-C4-N5 39°; C3-C4-N5-H22 -12°; C9-C10-C11-C12 -144°; O14-C15-C16-N17 60°,4.2
3,C1-C2-C3-C4 105°; C2-C3-C4-N5 -28°; C3-C4-N5-H22 4°; C9-C10-C11-C12 71°; O14-C15-C16-N17 52°,4.6
4,C1-C2-C3-C4 27°; C2-C3-C4-N5 56°; C3-C4-N5-H22 -177°; C9-C10-C11-C12 69°; O14-C15-C16-N17 60°,6.1
5,C1-C2-C3-C4 98°; C2-C3-C4-N5 59°; C3-C4-N5-H22 178°; C9-C10-C11-C12 -166°; O14-C15-C16-N17 64°,11.1

C=CC1(C(N)=O)CCC1

conformer,shape,energy above the lowest (kJ/mol)
1,C1-C2-C3-C4 -113°; C2-C3-C4-N5 33°; C3-C4-N5-H13 177°,0.0
2,C1-C2-C3-C4 179°; C2-C3-C4-N5 180°; C3-C4-N5-H13 -1°,21.2